# Computed deprotonation enthalpies (gas phase, 298.15 K, machine-learned potential, ±0.5 kcal/mol)

## CN(C)N1CCOC([N+](=O)[O-])C1

| ion formed | atom | deprotonation enthalpy (kcal/mol) |
| --- | --- | --- |
| CN(C)N1CCO[C-]([N+](=O)[O-])C1 | C | 359.1 |

## CN1CCOC(C(N)=O)C1

| ion formed | atom | deprotonation enthalpy (kcal/mol) |
| --- | --- | --- |
| CN1CCOC(C([NH-])=O)C1 | N | 362.1 |
| CN1CCO[C-](C(N)=O)C1 | C | 375.7 |

## CN1CCOC(CO)C1

| ion formed | atom | deprotonation enthalpy (kcal/mol) |
| --- | --- | --- |
| CN1CCOC(C[O-])C1 | O | 373.7 |